Computed effects of one substituent (gas phase, 298.15 K, ±2 kJ/mol)

Bond dissociation enthalpy

substituent: molecule; product; bond dissociation enthalpy (kJ/mol)
tert-butyl: COc1cccc(C(=O)CC(C)(C)C)c1; COc1cc[c]c(C(=O)CC(C)(C)C)c1 + [H]; 470
mercapto: COc1cccc(C(=O)CS)c1; COc1cc[c]c(C(=O)CS)c1 + [H]; 471
methyl: CCC(=O)c1cccc(OC)c1; CCC(=O)c1[c]ccc(OC)c1 + [H]; 472
benzyl: COc1cccc(C(=O)CCc2ccccc2)c1; COc1cc[c]c(C(=O)CCc2ccccc2)c1 + [H]; 472
chloro: COc1cccc(C(=O)CCl)c1; COc1cc[c]c(C(=O)CCl)c1 + [H]; 472
hydroxymethyl: COc1cccc(C(=O)CCO)c1; COc1cc[c]c(C(=O)CCO)c1 + [H]; 472
methylsulfonyl: COc1cccc(C(=O)CS(C)(=O)=O)c1; COc1cc[c]c(C(=O)CS(C)(=O)=O)c1 + [H]; 473
hydroxy: COc1cccc(C(=O)CO)c1; COc1cc[c]c(C(=O)CO)c1 + [H]; 473
formyl: COc1cccc(C(=O)CC=O)c1; COc1cc[c]c(C(=O)CC=O)c1 + [H]; 473
ethynyl: C#CCC(=O)c1cccc(OC)c1; C#CCC(=O)c1[c]ccc(OC)c1 + [H]; 473
acetamido: COc1cccc(C(=O)CNC(C)=O)c1; COc1cc[c]c(C(=O)CNC(C)=O)c1 + [H]; 475
acetyl: COc1cccc(C(=O)CC(C)=O)c1; COc1cc[c]c(C(=O)CC(C)=O)c1 + [H]; 476

Deprotonation enthalpy

substituent: molecule; product; deprotonation enthalpy (kJ/mol)
nitro: CON1CCOC([N+](=O)[O-])C1; CON1CCO[C-]([N+](=O)[O-])C1; 1488
formyl: CON1CCOC(C=O)C1; CON1CCO[C-](C=O)C1; 1505
acetyl: CON1CCOC(C(C)=O)C1; CON1CCO[C-](C(C)=O)C1; 1520
carboxy: CON1CCOC(C(=O)O)C1; CON1CCO[C-](C(=O)O)C1; 1526
methylsulfonyl: CON1CCOC(S(C)(=O)=O)C1; CON1CCO[C-](S(C)(=O)=O)C1; 1529
methoxycarbonyl: COC(=O)C1CN(OC)CCO1; COC(=O)[C-]1CN(OC)CCO1; 1535
cyano: CON1CCOC(C#N)C1; CON1CCO[C-](C#N)C1; 1541
carbamoyl: CON1CCOC(C(N)=O)C1; CON1CCO[C-](C(N)=O)C1; 1556

Proton affinity

substituent: molecule; product; proton affinity (kJ/mol)
fluoro: CS(=O)(=O)c1cccc(NCF)c1; CS(=O)(=O)c1cccc([NH2+]CF)c1; 836
bromo: CS(=O)(=O)c1cccc(NCBr)c1; CS(=O)(=O)c1cccc([NH2+]CBr)c1; 840
chloro: CS(=O)(=O)c1cccc(NCCl)c1; CS(=O)(=O)c1cccc([NH2+]CCl)c1; 842
trifluoromethyl: CS(=O)(=O)c1cccc(NCC(F)(F)F)c1; CS(=O)(=O)c1cccc([NH2+]CC(F)(F)F)c1; 846
formyl: CS(=O)(=O)c1cccc(NCC=O)c1; CS(=O)(=O)c1cccc([NH2+]CC=O)c1; 874
acetoxy: CC(=O)OCNc1cccc(S(C)(=O)=O)c1; CC(=O)OC[NH2+]c1cccc(S(C)(=O)=O)c1; 881
vinyl: C=CCNc1cccc(S(C)(=O)=O)c1; C=CC[NH2+]c1cccc(S(C)(=O)=O)c1; 893
carbamoyl: CS(=O)(=O)c1cccc(NCC(N)=O)c1; CS(=O)(=O)c1cccc([NH2+]CC(N)=O)c1; 898
ethyl: CCCNc1cccc(S(C)(=O)=O)c1; CCC[NH2+]c1cccc(S(C)(=O)=O)c1; 899
dimethylamino: CN(C)CNc1cccc(S(C)(=O)=O)c1; CN(C)C[NH2+]c1cccc(S(C)(=O)=O)c1; 900
isopropyl: CC(C)CNc1cccc(S(C)(=O)=O)c1; CC(C)C[NH2+]c1cccc(S(C)(=O)=O)c1; 902
amino: CS(=O)(=O)c1cccc(NCN)c1; CS(=O)(=O)c1cccc([NH2+]CN)c1; 903